Calculated bond dissociation enthalpies (isolated molecules, 298.15 K, some bonds left out, machine-learned potential, ±2 kJ/mol)

**O=[N+]([O-])c1nnc([N+](=O)[O-])n1C#CCl**

{"bond": "C-N", "radicals_formed": "O=[N+]([O-])C1=NN=C([N+](=O)[O-])[N]1 + [C]#CCl", "bond_dissociation_enthalpy_kj_per_mol": 463}
{"bond": "C-Cl", "radicals_formed": "[C]#Cn1c([N+](=O)[O-])nnc1[N+](=O)[O-] + [Cl] (chlorine atom)", "bond_dissociation_enthalpy_kj_per_mol": 460}

**CC(=O)c1cc(C=O)ccn1**

{"bond": "C-C", "radicals_formed": "[CH3] (methyl radical) + O=[C]c1cc(C=O)ccn1", "bond_dissociation_enthalpy_kj_per_mol": 374}
{"bond": "C-C", "radicals_formed": "C[C]=O (acetyl radical) + O=Cc1c[c]ncc1", "bond_dissociation_enthalpy_kj_per_mol": 394}
{"bond": "C-C", "radicals_formed": "CC(=O)c1c[c]ccn1 + [CH]=O (formyl radical)", "bond_dissociation_enthalpy_kj_per_mol": 403}
{"bond": "C-H", "radicals_formed": "[CH2]C(=O)c1cc(C=O)ccn1 + [H] (hydrogen atom)", "bond_dissociation_enthalpy_kj_per_mol": 400}
{"bond": "C-H", "radicals_formed": "CC(=O)c1[c]c(C=O)ccn1 + [H] (hydrogen atom)", "bond_dissociation_enthalpy_kj_per_mol": 484}
{"bond": "C-H", "radicals_formed": "CC(=O)c1cc([C]=O)ccn1 + [H] (hydrogen atom)", "bond_dissociation_enthalpy_kj_per_mol": 385}
{"bond": "C-H", "radicals_formed": "CC(=O)c1cc(C=O)[c]cn1 + [H] (hydrogen atom)", "bond_dissociation_enthalpy_kj_per_mol": 481}
{"bond": "C-H", "radicals_formed": "CC(=O)c1cc(C=O)c[c]n1 + [H] (hydrogen atom)", "bond_dissociation_enthalpy_kj_per_mol": 454}

**CSc1cc(-c2ccccc2)nc(C(C)C)n1**

{"bond": "C-S", "radicals_formed": "[CH3] (methyl radical) + CC(C)c1nc([S])cc(-c2ccccc2)n1", "bond_dissociation_enthalpy_kj_per_mol": 322}
{"bond": "C-S", "radicals_formed": "C[S] + CC(C)c1n[c]cc(-c2ccccc2)n1", "bond_dissociation_enthalpy_kj_per_mol": 356}
{"bond": "C-C", "radicals_formed": "CSc1c[c]nc(C(C)C)n1 + [c]1ccccc1 (phenyl radical)", "bond_dissociation_enthalpy_kj_per_mol": 479}
{"bond": "C-C", "radicals_formed": "CSc1cc(-c2ccccc2)n[c]n1 + C[CH]C (isopropyl radical)", "bond_dissociation_enthalpy_kj_per_mol": 419}
{"bond": "C-C", "radicals_formed": "C[CH]c1nc(SC)cc(-c2ccccc2)n1 + [CH3] (methyl radical)", "bond_dissociation_enthalpy_kj_per_mol": 327}
{"bond": "C-H", "radicals_formed": "[CH2]Sc1cc(-c2ccccc2)nc(C(C)C)n1 + [H] (hydrogen atom)", "bond_dissociation_enthalpy_kj_per_mol": 397}
{"bond": "C-H", "radicals_formed": "CSc1[c]c(-c2ccccc2)nc(C(C)C)n1 + [H] (hydrogen atom)", "bond_dissociation_enthalpy_kj_per_mol": 475}
{"bond": "C-H", "radicals_formed": "CSc1cc(-c2[c]cccc2)nc(C(C)C)n1 + [H] (hydrogen atom)", "bond_dissociation_enthalpy_kj_per_mol": 467}
{"bond": "C-H", "radicals_formed": "CSc1cc(-c2c[c]ccc2)nc(C(C)C)n1 + [H] (hydrogen atom)", "bond_dissociation_enthalpy_kj_per_mol": 471}
{"bond": "C-H", "radicals_formed": "CSc1cc(-c2cc[c]cc2)nc(C(C)C)n1 + [H] (hydrogen atom)", "bond_dissociation_enthalpy_kj_per_mol": 472}
{"bond": "C-H", "radicals_formed": "CSc1cc(-c2ccccc2)nc([C](C)C)n1 + [H] (hydrogen atom)", "bond_dissociation_enthalpy_kj_per_mol": 361}
{"bond": "C-H", "radicals_formed": "[CH2]C(C)c1nc(SC)cc(-c2ccccc2)n1 + [H] (hydrogen atom)", "bond_dissociation_enthalpy_kj_per_mol": 428}

**COC1COC(C(C)C)C1**

{"bond": "C-O", "radicals_formed": "[CH3] (methyl radical) + CC(C)C1CC([O])CO1", "bond_dissociation_enthalpy_kj_per_mol": 349}
{"bond": "C-O", "radicals_formed": "C[O] (methoxy radical) + CC(C)C1C[CH]CO1", "bond_dissociation_enthalpy_kj_per_mol": 356}
{"bond": "C-C", "radicals_formed": "COC1C[CH]OC1 + C[CH]C (isopropyl radical)", "bond_dissociation_enthalpy_kj_per_mol": 357}
{"bond": "C-C", "radicals_formed": "C[CH]C1CC(OC)CO1 + [CH3] (methyl radical)", "bond_dissociation_enthalpy_kj_per_mol": 375}
{"bond": "C-H", "radicals_formed": "[CH2]OC1COC(C(C)C)C1 + [H] (hydrogen atom)", "bond_dissociation_enthalpy_kj_per_mol": 401}
{"bond": "C-H", "radicals_formed": "CO[C]1COC(C(C)C)C1 + [H] (hydrogen atom)", "bond_dissociation_enthalpy_kj_per_mol": 401}
{"bond": "C-H", "radicals_formed": "COC1[CH]OC(C(C)C)C1 + [H] (hydrogen atom)", "bond_dissociation_enthalpy_kj_per_mol": 387}
{"bond": "C-H", "radicals_formed": "COC1CO[C](C(C)C)C1 + [H] (hydrogen atom)", "bond_dissociation_enthalpy_kj_per_mol": 394}
{"bond": "C-H", "radicals_formed": "COC1COC([C](C)C)C1 + [H] (hydrogen atom)", "bond_dissociation_enthalpy_kj_per_mol": 409}
{"bond": "C-H", "radicals_formed": "[CH2]C(C)C1CC(OC)CO1 + [H] (hydrogen atom)", "bond_dissociation_enthalpy_kj_per_mol": 427}
{"bond": "C-H", "radicals_formed": "COC1[CH]C(C(C)C)OC1 + [H] (hydrogen atom)", "bond_dissociation_enthalpy_kj_per_mol": 416}

**CC1(CCl)OCCO1**

{"bond": "C-C", "radicals_formed": "[CH3] (methyl radical) + ClC[C]1OCCO1", "bond_dissociation_enthalpy_kj_per_mol": 353}
{"bond": "C-C", "radicals_formed": "C[C]1OCCO1 + [CH2]Cl", "bond_dissociation_enthalpy_kj_per_mol": 351}
{"bond": "C-Cl", "radicals_formed": "[CH2]C1(C)OCCO1 + [Cl] (chlorine atom)", "bond_dissociation_enthalpy_kj_per_mol": 359}
{"bond": "C-H", "radicals_formed": "[CH2]C1(CCl)OCCO1 + [H] (hydrogen atom)", "bond_dissociation_enthalpy_kj_per_mol": 434}
{"bond": "C-H", "radicals_formed": "CC1([CH]Cl)OCCO1 + [H] (hydrogen atom)", "bond_dissociation_enthalpy_kj_per_mol": 413}
{"bond": "C-H", "radicals_formed": "CC1(CCl)O[CH]CO1 + [H] (hydrogen atom)", "bond_dissociation_enthalpy_kj_per_mol": 400}

**CC(=O)CNC(=O)C(N)F**

{"bond": "C-C", "radicals_formed": "[CH3] (methyl radical) + NC(F)C(=O)NC[C]=O", "bond_dissociation_enthalpy_kj_per_mol": 364}
{"bond": "C-C", "radicals_formed": "C[C]=O (acetyl radical) + [CH2]NC(=O)C(N)F", "bond_dissociation_enthalpy_kj_per_mol": 326}
{"bond": "C-N", "radicals_formed": "[CH2]C(C)=O + [NH]C(=O)C(N)F", "bond_dissociation_enthalpy_kj_per_mol": 389}
{"bond": "C-N", "radicals_formed": "CC(=O)C[NH] + NC(F)[C]=O", "bond_dissociation_enthalpy_kj_per_mol": 416}
{"bond": "C-C", "radicals_formed": "CC(=O)CN[C]=O + N[CH]F", "bond_dissociation_enthalpy_kj_per_mol": 360}
{"bond": "C-N", "radicals_formed": "CC(=O)CNC(=O)[CH]F + [NH2] (amino radical)", "bond_dissociation_enthalpy_kj_per_mol": 369}
{"bond": "C-F", "radicals_formed": "CC(=O)CNC(=O)[CH]N + [F] (fluorine atom)", "bond_dissociation_enthalpy_kj_per_mol": 417}
{"bond": "C-H", "radicals_formed": "[CH2]C(=O)CNC(=O)C(N)F + [H] (hydrogen atom)", "bond_dissociation_enthalpy_kj_per_mol": 403}
{"bond": "C-H", "radicals_formed": "CC(=O)[CH]NC(=O)C(N)F + [H] (hydrogen atom)", "bond_dissociation_enthalpy_kj_per_mol": 345}
{"bond": "N-H", "radicals_formed": "CC(=O)C[N]C(=O)C(N)F + [H] (hydrogen atom)", "bond_dissociation_enthalpy_kj_per_mol": 464}
{"bond": "C-H", "radicals_formed": "CC(=O)CNC(=O)[C](N)F + [H] (hydrogen atom)", "bond_dissociation_enthalpy_kj_per_mol": 369}
{"bond": "N-H", "radicals_formed": "CC(=O)CNC(=O)C([NH])F + [H] (hydrogen atom)", "bond_dissociation_enthalpy_kj_per_mol": 426}